## Electron affinities of radicals (computed, gas phase, 298.15 K, ±0.02 eV)

| radical | anion | electron affinity (eV) |
| --- | --- | --- |
| [CH2]C(=O)c1cccc(S(C)(=O)=O)c1 | [CH2-]C(=O)c1cccc(S(C)(=O)=O)c1 | 2.471 |
| [CH2]S(=O)(=O)c1cccc(C(C)=O)c1 | [CH2-]S(=O)(=O)c1cccc(C(C)=O)c1 | 2.610 |